# Effects of one substituent, calculated (gas phase, 298.15 K, ±0.5 kcal/mol)

## Bond dissociation enthalpy

| substituent | molecule | product | bond dissociation enthalpy (kcal/mol) |
| --- | --- | --- | --- |
| cyclopropyl | c1cc(C2CC2)oc1C1CC1 | [c]1cc(C2CC2)oc1C1CC1 + [H] | 119.0 |
| acetyl | CC(=O)c1ccc(C2CC2)o1 | CC(=O)c1[c]cc(C2CC2)o1 + [H] | 119.3 |
| vinyl | C=Cc1ccc(C2CC2)o1 | C=Cc1[c]cc(C2CC2)o1 + [H] | 119.7 |
| methylthio | CSc1ccc(C2CC2)o1 | CSc1[c]cc(C2CC2)o1 + [H] | 119.9 |
| dimethylamino | CN(C)c1ccc(C2CC2)o1 | CN(C)c1[c]cc(C2CC2)o1 + [H] | 120.1 |
| trifluoromethyl | FC(F)(F)c1ccc(C2CC2)o1 | FC(F)(F)c1[c]cc(C2CC2)o1 + [H] | 120.9 |
| methylsulfonyl | CS(=O)(=O)c1ccc(C2CC2)o1 | CS(=O)(=O)c1[c]cc(C2CC2)o1 + [H] | 121.4 |
| acetamido | CC(=O)Nc1ccc(C2CC2)o1 | CC(=O)Nc1[c]cc(C2CC2)o1 + [H] | 121.5 |

| substituent | molecule | product | bond dissociation enthalpy (kcal/mol) |
| --- | --- | --- | --- |
| fluoro | CN(C)CC(=O)CF | CN(C)[CH]C(=O)CF + [H] | 74.5 |
| ethynyl | C#CCC(=O)CN(C)C | C#CCC(=O)[CH]N(C)C + [H] | 76.5 |
| bromo | CN(C)CC(=O)CBr | CN(C)[CH]C(=O)CBr + [H] | 77.0 |
| acetamido | CC(=O)NCC(=O)CN(C)C | CC(=O)NCC(=O)[CH]N(C)C + [H] | 77.3 |
| acetyl | CC(=O)CC(=O)CN(C)C | CC(=O)CC(=O)[CH]N(C)C + [H] | 77.8 |
| H | CC(=O)CN(C)C | CC(=O)[CH]N(C)C + [H] | 78.3 |
| ethyl | CCCC(=O)CN(C)C | CCCC(=O)[CH]N(C)C + [H] | 78.5 |
| hydroxymethyl | CN(C)CC(=O)CCO | CN(C)[CH]C(=O)CCO + [H] | 80.6 |

## Cleavage of the disulfide with hydrogen with [H][H]

| substituent | molecule | product | reaction enthalpy (kcal/mol) |
| --- | --- | --- | --- |
| tert-butyl | CC(C)(C)CSSCC(C)(C)C | CC(C)(C)CS + CC(C)(C)CS | -5.3 |
| H | CSSCC(C)(C)C | CC(C)(C)CS + CS | -4.9 |
| methylsulfonyl | CC(C)(C)CSSCS(C)(=O)=O | CC(C)(C)CS + CS(=O)(=O)CS | -4.9 |
| fluoromethyl | CC(C)(C)CSSCCF | CC(C)(C)CS + FCCS | -4.9 |
| dimethylphosphino | CP(C)CSSCC(C)(C)C | CC(C)(C)CS + CP(C)CS | -4.8 |
| methoxy | COCSSCC(C)(C)C | CC(C)(C)CS + COCS | -4.5 |
| mercapto | CC(C)(C)CSSCS | CC(C)(C)CS + SCS | -4.3 |
| methoxycarbonyl | COC(=O)CSSCC(C)(C)C | CC(C)(C)CS + COC(=O)CS | -4.3 |